**Geometry (computed, gas phase, Å, at the energy minimum)**

45
C14H26ClNO3
H 5.489 -0.541 -0.945
H 4.938 -0.851 1.479
Cl 2.763 2.671 0.642
H -3.504 1.506 1.901
H -2.168 -2.092 -2.485
H -1.958 -0.003 1.838
H -3.042 -2.711 -0.332
H -4.088 -0.952 -1.534
C -2.686 1.804 1.239
H -1.613 -0.469 -2.854
C -1.135 0.212 -0.034
O 2.612 -0.724 2.525
H 4.645 -2.046 -1.331
H -0.062 -1.237 1.164
C -1.557 -1.267 -2.116
C 4.397 -1.384 0.699
H 0.599 -1.027 -0.452
H 2.009 1.110 -0.920
H -3.104 2.029 0.263
H -1.355 -2.676 0.161
C 1.213 0.467 0.971
H -0.372 0.926 -1.898
H -4.001 -0.033 -0.039
C -2.267 -2.083 0.109
C -3.485 -0.233 -0.978
H -1.634 2.848 2.476
C 5.209 -1.520 -0.563
H -1.649 1.935 -1.262
C -2.091 -0.824 -0.748
H -0.527 -1.621 -2.070
C 0.164 -0.494 0.396
C 2.415 -0.339 1.400
C 0.288 2.317 -0.415
H -0.097 2.834 0.461
H 6.117 -2.084 -0.356
H -3.453 0.686 -1.563
C 1.538 1.548 -0.042
O -2.141 3.037 1.683
N -1.717 0.744 1.207
H 4.093 -2.349 1.101
C -0.764 1.364 -0.979
H 0.536 3.071 -1.162
H 0.812 0.931 1.870
O 3.219 -0.629 0.365
H -2.585 -1.851 1.126

Structure: CCOC(=O)[C@@H]1C[C@](NCO)(C(C)(C)C)CC[C@H]1Cl

29
C8H12F3NO4S
O -1.148 -1.685 1.516
H -0.977 2.358 1.847
C 0.780 2.461 -2.262
C -0.788 1.049 -1.122
H -0.755 3.344 0.382
H 0.920 -0.288 -1.094
H 0.577 -3.142 2.311
H 2.116 -3.342 1.447
O -0.500 2.185 -1.944
H -2.239 2.379 0.589
O 0.748 -2.263 0.449
C 1.888 -1.427 2.426
H -2.568 -0.804 0.244
F 0.813 3.685 -2.758
C -1.167 2.419 0.781
C -0.491 -1.772 0.509
F 1.265 1.629 -3.187
C -0.095 -0.254 -1.483
H 1.091 -0.727 2.664
O -0.516 1.290 0.205
C -0.978 -1.360 -0.869
F 1.606 2.405 -1.219
H -0.934 -2.246 -1.503
N -2.369 -0.887 -0.748
S -2.534 0.642 -1.489
H 2.627 -0.924 1.805
C 1.334 -2.639 1.715
H 2.367 -1.736 3.354
H -0.075 -0.352 -2.564

Structure: CCOC(=O)[C@@H]1C[C@@](OC)(OC(F)(F)F)SN1

24
C8H14O2
H 1.548 1.078 1.554
C -0.276 1.017 0.405
H -1.531 -0.788 0.159
H 0.629 -2.175 -2.037
O 0.063 0.490 -1.861
O 1.597 -0.278 -0.408
C -0.150 0.706 2.839
C 0.522 1.425 1.662
H -0.771 1.859 -0.073
C -1.324 -0.017 0.900
H -2.261 0.501 1.108
H 0.791 -2.169 -3.795
H -0.962 1.315 3.243
H 0.071 -1.257 1.979
H -1.467 -1.057 2.824
C -0.731 -0.552 2.201
H 0.450 0.303 -3.822
C 0.591 0.350 -0.632
C 0.322 -1.668 -2.948
H 0.544 0.499 3.651
H -0.758 -1.750 -3.056
C 0.742 -0.218 -2.914
H 1.815 -0.121 -2.767
H 0.543 2.506 1.789

Structure: CCOC(=O)C1CCCC1

44
C15H25NO3
C 1.616 -0.271 2.952
H 1.959 -1.234 3.319
H 1.589 -3.084 -1.649
H 3.012 1.889 -0.015
H -2.193 2.021 -0.096
H 1.011 2.986 -1.026
C 2.564 1.501 -0.926
C -0.341 -2.896 -2.693
H 2.008 0.545 3.556
H -2.102 -0.754 1.257
H 0.208 1.606 0.987
H 0.265 -2.948 -3.594
C -2.003 0.953 -0.038
H 1.976 -0.108 1.936
O 1.686 0.454 -0.470
H -0.717 -0.860 -3.334
H -1.125 1.000 -1.925
C -1.163 -1.597 -2.665
H -2.539 0.467 3.342
H -0.988 -3.771 -2.681
C 1.362 -0.488 -1.379
H -2.477 2.006 2.500
C -2.067 0.991 2.510
H 3.333 1.062 -1.558
C 1.792 2.572 -1.662
H 2.466 3.379 -1.947
H -1.727 -1.681 -0.592
H -0.195 2.889 1.905
C 0.377 -1.474 -0.811
O 1.799 -0.505 -2.504
H 1.340 2.166 -2.564
C 0.547 -2.867 -1.427
C 0.112 -0.253 2.946
C -0.570 1.106 2.811
H -0.483 1.534 3.818
H -3.554 0.222 1.200
N 0.220 1.967 1.934
O -0.540 -1.269 3.075
H 0.200 -3.604 -0.703
H -2.198 -1.739 -2.972
H 0.477 -1.475 0.273
C -2.461 0.272 1.216
C -1.406 0.372 -1.084
C -1.068 -1.082 -1.225

Structure: CCOC(=O)[C@@H]1CCC[C@@H]1/C=C\CC[C@H](N)C(C)=O

44
C15H25NO3
H 0.202 1.386 -1.399
C 0.110 -1.669 0.148
C 0.516 -0.633 -2.098
H -1.153 -1.091 2.470
C 0.526 0.210 2.534
H 1.038 -3.960 3.865
H -1.242 2.824 0.270
N 1.142 0.867 -4.627
H -2.091 0.958 -1.946
H 1.805 1.087 -2.041
C 0.938 -1.152 -0.761
H -0.527 4.261 1.012
H 1.608 -2.010 1.611
C -0.074 -1.164 2.620
H -0.706 -3.892 3.985
H -0.948 -1.762 -0.090
H 1.077 -1.114 -2.900
H 0.466 2.543 -3.504
H -0.991 -3.593 1.679
H 0.630 -4.257 1.533
H -3.102 1.724 -3.185
C -0.897 3.256 1.208
O -1.518 0.749 -4.875
O 1.665 0.483 2.822
C 0.519 -2.074 1.523
C 0.746 0.874 -2.197
H -1.820 2.646 -2.353
O -0.344 1.105 2.035
H 1.059 2.324 1.142
H -0.540 -0.868 -2.260
H 1.991 -1.052 -0.509
H 1.275 -1.667 4.199
C 0.258 -1.924 3.905
C 0.202 2.416 1.808
H 0.557 2.819 2.755
C 0.158 -3.419 3.522
H 0.552 0.708 -5.435
C 0.049 -3.455 1.984
C 0.348 1.452 -3.562
H -0.404 -1.653 4.725
C -2.102 1.678 -2.766
C -1.134 1.239 -3.835
H -1.744 3.325 1.887
H 1.900 1.475 -4.897

Structure: CCOC(=O)[C@@H]1CCC[C@H]1/C=C/CC[C@@H](N)C(C)=O

22
C7H12O2S
C -0.254 2.481 0.644
H -1.121 -2.756 1.277
H 0.286 -3.510 2.035
H 0.097 -1.754 2.079
H 0.560 -3.415 -0.450
O 1.554 -0.045 0.531
C -1.446 0.817 -1.071
C 0.707 -0.234 -0.305
S -1.845 1.584 0.531
H 1.559 2.314 -0.534
H -0.447 3.537 0.809
C 0.077 0.849 -1.160
C 0.711 -2.540 0.176
H 0.308 2.081 1.484
H 0.394 0.671 -2.190
O 0.219 -1.443 -0.619
H 1.774 -2.396 0.352
H 0.168 2.965 -1.416
C 0.482 2.233 -0.672
H -1.881 1.396 -1.883
C -0.057 -2.643 1.472
H -1.846 -0.192 -1.092

Structure: CCOC(=O)[C@@H]1CCSC1